Computed positions (Å), a relaxed molecule. Atoms in the order of the SMILES, hydrogens last

**OCCNC(=S)Nc1ccccc1**

Bonds of each atom but hydrogen, with their lengths:
O1: C2 1.424, H14 0.958
C2: O1 1.424, C3 1.512, H15 1.093, H16 1.092
C3: C2 1.512, N4 1.447, H17 1.088, H18 1.088
N4: C3 1.447, C5 1.343, H19 1.006
C5: N4 1.343, S6 1.669, N7 1.366
S6: C5 1.669
N7: C5 1.366, C8 1.411, H20 1.007
C8: N7 1.411, C9 1.394, C13 1.397
C9: C8 1.394, C10 1.388, H21 1.081
C10: C9 1.388, C11 1.392, H22 1.081
C11: C10 1.392, C12 1.390, H23 1.080
C12: C11 1.390, C13 1.390, H24 1.080
C13: C8 1.397, C12 1.390, H25 1.082

Positions:
O1 1.530 -1.056 -2.508
C2 2.528 -1.513 -1.601
C3 1.805 -2.123 -0.422
N4 0.955 -1.155 0.236
C5 1.405 -0.273 1.144
S6 2.913 -0.347 1.856
N7 0.536 0.718 1.503
C8 -0.752 0.975 0.987
C9 -1.811 1.169 1.873
C10 -3.078 1.467 1.390
C11 -3.306 1.553 0.020
C12 -2.250 1.360 -0.863
C13 -0.972 1.088 -0.388
H14 1.962 -0.602 -3.233
H15 3.165 -2.269 -2.067
H16 3.151 -0.687 -1.252
H17 1.171 -2.939 -0.764
H18 2.523 -2.502 0.302
H19 0.058 -0.984 -0.186
H20 0.842 1.236 2.310
H21 -1.635 1.078 2.936
H22 -3.892 1.618 2.085
H23 -4.295 1.773 -0.354
H24 -2.412 1.439 -1.928
H25 -0.146 0.978 -1.078